Conformers, calculated (gas phase, atoms numbered as in the SMILES, hydrogens last, ±0.4 kJ/mol)

**O=[N+]([O-])C#Cc1cc(O)ccc1NC[C@@H]1CO[C@@H]2CNCC[C@@H]2C1**

conformer: shape, energy above the lowest (kJ/mol)
- 1: C7-C8-O9-H26 -1°; C11-C12-N13-C14 47°; C12-N13-C14-C15 86°; N13-C14-C15-C16 68°, 0.00
- 2: C7-C8-O9-H26 -179°; C11-C12-N13-C14 23°; C12-N13-C14-C15 66°; N13-C14-C15-C16 -172°, 1.16
- 3: C7-C8-O9-H26 180°; C11-C12-N13-C14 -12°; C12-N13-C14-C15 -178°; N13-C14-C15-C16 56°; hydrogen bond N13-H···O17 2.13 Å, 3.35
- 4: C7-C8-O9-H26 179°; C11-C12-N13-C14 -16°; C12-N13-C14-C15 -178°; N13-C14-C15-C16 -59°, 8.18
- 5: C7-C8-O9-H26 0°; C11-C12-N13-C14 -20°; C12-N13-C14-C15 -66°; N13-C14-C15-C16 -68°, 8.55

**C=C[C@@H](O/C=C/C(N)=O)C(N)=O**

- 1: C1-C2-C3-O4 133°; C2-C3-O4-C5 -168°; C3-O4-C5-C6 -3°; C5-C6-C7-N8 179°; C6-C7-N8-H19 -178°, 0.00
- 2: C1-C2-C3-O4 -136°; C2-C3-O4-C5 -164°; C3-O4-C5-C6 -5°; C5-C6-C7-N8 179°; C6-C7-N8-H19 177°, 0.39
- 3: C1-C2-C3-O4 145°; C2-C3-O4-C5 -76°; C3-O4-C5-C6 2°; C5-C6-C7-N8 -180°; C6-C7-N8-H19 174°, 3.08
- 4: C1-C2-C3-O4 122°; C2-C3-O4-C5 -71°; C3-O4-C5-C6 179°; C5-C6-C7-N8 180°; C6-C7-N8-H19 -6°, 6.38

**Cc1cccc(/C=C/[C@@H]2CCCCN2)c1S(=O)(=O)NC1CCCC1**

- 1: C5-C6-C7-C8 54°; C7-C8-C9-C10 -109°; C6-C15-S16-O17 -13°; C15-S16-N19-C20 -80°; S16-N19-C20-C21 157°; C8 on C9 axial, 0.00
- 2: C5-C6-C7-C8 -127°; C7-C8-C9-C10 -127°; C6-C15-S16-O17 152°; C15-S16-N19-C20 66°; S16-N19-C20-C21 93°; C8 on C9 axial, 5.05
- 3: C5-C6-C7-C8 41°; C7-C8-C9-C10 -6°; C6-C15-S16-O17 179°; C15-S16-N19-C20 -87°; S16-N19-C20-C21 74°; C8 on C9 axial, 5.33
- 4: C5-C6-C7-C8 121°; C7-C8-C9-C10 138°; C6-C15-S16-O17 -153°; C15-S16-N19-C20 -64°; S16-N19-C20-C21 153°; C8 on C9 axial, 9.08
- 5: C5-C6-C7-C8 44°; C7-C8-C9-C10 -113°; C6-C15-S16-O17 7°; C15-S16-N19-C20 78°; S16-N19-C20-C21 80°; C8 on C9 axial, 9.35

**CC(C)(C)C1(CCOc2cnc(S)nc2C(F)(F)F)CC1**

- 1: C1-C2-C5-C6 47°; C2-C5-C6-C7 155°; C5-C6-C7-O8 -75°; C6-C7-O8-C9 174°; C7-O8-C9-C10 8°, 0.00
- 2: C1-C2-C5-C6 44°; C2-C5-C6-C7 70°; C5-C6-C7-O8 -93°; C6-C7-O8-C9 -179°; C7-O8-C9-C10 -2°, 0.31
- 3: C1-C2-C5-C6 -168°; C2-C5-C6-C7 92°; C5-C6-C7-O8 -177°; C6-C7-O8-C9 -179°; C7-O8-C9-C10 1°, 0.86
- 4: C1-C2-C5-C6 39°; C2-C5-C6-C7 60°; C5-C6-C7-O8 52°; C6-C7-O8-C9 75°; C7-O8-C9-C10 8°, 1.98
- 5: C1-C2-C5-C6 168°; C2-C5-C6-C7 158°; C5-C6-C7-O8 173°; C6-C7-O8-C9 179°; C7-O8-C9-C10 0°, 2.44